Computed positions (bohr) and forces (hartree/bohr, ±0.00018), one bond to hydrogen stretched or pressed. Atoms in the order of the SMILES, hydrogens last

molecule                                   bond     relaxed length (bohr)  length (bohr)  force on H, away from its neighbour (hartree/bohr)  energy above the relaxed shape (hartree)
CC(=O)N[C@@H]1C[C@@H]1C1CC1                C1–H12   2.057                  2.263          -0.0519                                             0.0060
CC(=O)O[C@@H](CC#N)c1ccc([N+](=O)[O-])cc1  C17–H27  2.039                  1.877          0.0766                                              0.0057
CO/C=C\[C@@H](C=O)C(F)F                    C5–H16   2.068                  1.902          0.0708                                              0.0054
CC#C[SiH2]OC[Si](C)(C)C                    C9–H22   2.059                  2.676          -0.0877                                             0.0365

CC(=O)N[C@@H]1C[C@@H]1C1CC1

atom x y z Fx Fy Fz
C1 1.692 -4.234 -3.934 -0.0291 -0.0311 0.0181
C2 2.445 -2.198 -2.086 -0.0010 -0.0003 0.0027
O3 3.861 -0.480 -2.671 -0.0006 -0.0010 -0.0010
N4 1.433 -2.400 0.268 0.0004 0.0007 0.0004
C5 2.017 -0.621 2.208 0.0008 -0.0001 0.0003
C6 -0.052 0.066 4.023 -0.0005 -0.0002 -0.0006
C7 0.839 1.962 2.101 0.0001 0.0004 -0.0002
C8 -0.741 2.766 -0.089 -0.0001 -0.0003 0.0002
C9 -3.259 1.597 -0.672 0.0001 0.0005 -0.0001
C10 -3.129 4.240 0.362 0.0000 -0.0004 0.0003
H11 3.390 -5.198 -4.574 -0.0011 -0.0014 0.0006
H12 0.254 -5.749 -3.063 0.0330 0.0345 -0.0203
H13 0.824 -3.335 -5.563 -0.0016 -0.0010 0.0001
H14 0.366 -3.909 0.684 -0.0001 -0.0002 -0.0002
H15 3.928 -0.729 2.929 -0.0006 0.0000 -0.0002
H16 -1.868 -0.816 3.718 0.0001 0.0000 0.0001
H17 0.444 0.352 5.978 0.0002 -0.0001 0.0003
H18 2.040 3.445 2.840 -0.0001 -0.0002 0.0000
H19 0.359 3.314 -1.721 0.0001 0.0000 0.0000
H20 -3.975 0.137 0.559 0.0000 0.0000 0.0001
H21 -3.743 1.357 -2.639 0.0000 0.0000 0.0000
H22 -3.560 5.794 -0.884 -0.0001 0.0002 -0.0002
H23 -3.693 4.503 2.307 0.0001 0.0000 -0.0002

CC(=O)O[C@@H](CC#N)c1ccc([N+](=O)[O-])cc1

atom x y z Fx Fy Fz
C1 -1.278 7.413 2.230 -0.0003 0.0006 0.0004
C2 -1.389 4.778 3.247 -0.0001 0.0000 -0.0008
O3 -1.850 4.177 5.390 -0.0001 -0.0001 0.0006
O4 -0.900 3.077 1.396 0.0003 -0.0001 -0.0003
C5 -0.950 0.480 2.145 0.0002 0.0001 0.0002
C6 -3.695 -0.427 2.359 -0.0004 0.0006 0.0004
C7 -5.077 -0.068 -0.005 0.0004 -0.0001 0.0004
N8 -6.126 0.259 -1.892 -0.0003 0.0001 -0.0006
C9 0.538 -1.011 0.239 0.0007 -0.0011 0.0004
C10 1.826 -3.167 1.034 0.0002 -0.0004 0.0007
C11 3.148 -4.644 -0.682 -0.0003 0.0002 -0.0003
C12 3.156 -3.912 -3.196 0.0007 -0.0008 0.0003
N13 4.571 -5.449 -5.026 -0.0002 0.0002 -0.0003
O14 5.624 -7.347 -4.238 0.0001 -0.0002 0.0003
O15 4.607 -4.733 -7.220 -0.0001 0.0001 -0.0001
C16 1.897 -1.781 -4.042 0.0001 -0.0003 0.0001
C17 0.574 -0.328 -2.304 0.0361 -0.0602 0.0225
H18 0.565 7.752 1.386 0.0000 0.0000 0.0000
H19 -2.693 7.633 0.754 0.0002 -0.0001 0.0002
H20 -1.625 8.746 3.748 0.0001 -0.0005 -0.0004
H21 -0.097 0.309 4.011 -0.0001 -0.0001 -0.0003
H22 -3.711 -2.425 2.854 -0.0001 -0.0004 0.0000
H23 -4.637 0.619 3.861 0.0003 -0.0002 -0.0002
H24 1.816 -3.689 3.012 0.0000 0.0000 -0.0002
H25 4.165 -6.314 -0.110 0.0001 0.0000 0.0001
H26 1.958 -1.289 -6.019 -0.0001 0.0000 0.0002
H27 -0.345 1.207 -2.873 -0.0375 0.0626 -0.0234

CO/C=C\[C@@H](C=O)C(F)F

atom x y z Fx Fy Fz
C1 -2.804 4.715 -2.158 -0.0007 -0.0001 -0.0003
O2 -1.894 2.295 -1.440 -0.0003 -0.0002 0.0002
C3 0.659 2.152 -1.249 0.0007 -0.0006 0.0003
C4 1.791 0.207 -0.117 0.0012 0.0000 -0.0006
C5 0.333 -1.937 1.024 0.0609 -0.0218 -0.0156
C6 -0.057 -4.041 -0.894 0.0016 -0.0010 -0.0001
O7 0.174 -6.258 -0.424 -0.0002 0.0002 -0.0004
C8 1.532 -2.956 3.406 0.0017 0.0001 -0.0002
F9 1.415 -1.184 5.263 -0.0002 -0.0002 -0.0004
F10 4.017 -3.457 3.004 0.0000 -0.0001 0.0002
H11 -4.839 4.547 -2.340 0.0003 0.0001 0.0000
H12 -1.999 5.289 -3.967 0.0001 0.0001 0.0000
H13 -2.354 6.120 -0.722 0.0001 0.0001 0.0001
H14 1.717 3.688 -2.095 -0.0001 0.0001 0.0000
H15 3.828 0.140 -0.092 0.0001 0.0002 -0.0001
H16 -1.409 -1.316 1.470 -0.0647 0.0234 0.0167
H17 -0.598 -3.379 -2.794 -0.0003 0.0000 -0.0001
H18 0.641 -4.676 4.085 -0.0002 -0.0003 0.0001

CC#C[SiH2]OC[Si](C)(C)C

atom x y z Fx Fy Fz
C1 -7.711 -5.367 -1.544 -0.0003 0.0000 -0.0006
C2 -5.641 -3.874 -2.582 0.0007 0.0004 -0.0003
C3 -3.920 -2.628 -3.454 -0.0009 -0.0006 0.0004
Si4 -1.336 -0.771 -4.750 0.0003 -0.0001 -0.0003
O5 0.126 0.796 -2.531 0.0000 -0.0005 0.0006
C6 1.293 -0.534 -0.467 -0.0001 0.0000 -0.0002
Si7 2.704 1.869 1.756 -0.0041 0.0019 -0.0040
C8 4.248 0.126 4.411 0.0018 0.0004 -0.0003
C9 5.067 3.779 -0.028 -0.0323 0.0306 -0.0562
C10 0.105 3.924 2.952 0.0004 0.0004 0.0008
H11 -7.233 -6.056 0.332 0.0001 -0.0001 0.0003
H12 -9.421 -4.233 -1.404 0.0001 -0.0001 0.0000
H13 -8.103 -6.989 -2.749 0.0001 0.0002 0.0002
H14 0.420 -2.532 -6.016 0.0000 0.0000 0.0000
H15 -2.303 1.117 -6.538 -0.0001 0.0000 0.0000
H16 -0.116 -1.703 0.504 0.0000 0.0001 0.0000
H17 2.746 -1.822 -1.190 0.0001 0.0000 -0.0002
H18 5.092 1.442 5.756 -0.0001 -0.0002 0.0001
H19 2.889 -1.034 5.440 -0.0002 0.0002 -0.0003
H20 5.748 -1.111 3.725 -0.0003 0.0001 0.0003
H21 5.878 5.257 1.157 -0.0016 0.0034 -0.0040
H22 3.909 4.946 -2.140 0.0382 -0.0382 0.0691
H23 6.611 2.600 -0.718 -0.0015 0.0023 -0.0049
H24 -1.265 2.837 4.042 0.0000 0.0000 0.0000
H25 0.837 5.423 4.167 -0.0003 -0.0004 -0.0003
H26 -0.890 4.805 1.378 0.0001 -0.0001 -0.0002